Computed bond lengths and angles (gas phase, atoms numbered as in the SMILES, hydrogens last)

**C[C@H](C[C@H](C)[C@@H](C(=O)C(N)=O)[C@@H](C)c1nnc[nH]1)[C@@H]1CCNC1**

| bond | length (Å) |
| --- | --- |
| C1-C2 | 1.526 |
| C2-C3 | 1.532 |
| C3-C4 | 1.533 |
| C4-C5 | 1.525 |
| C4-C6 | 1.549 |
| C6-C7 | 1.512 |
| C7=O8 | 1.211 |
| C7-C9 | 1.543 |
| C9-N10 | 1.337 |
| C9=O11 | 1.224 |
| C6-C12 | 1.538 |
| C12-C13 | 1.530 |
| C12-C14 | 1.501 |
| C14:N15 | 1.309 |
| N15:N16 | 1.382 |
| N16:C17 | 1.305 |
| C17:N18 | 1.361 |
| C2-C19 | 1.529 |
| C19-C20 | 1.546 |
| C20-C21 | 1.545 |
| C21-N22 | 1.467 |
| N22-C23 | 1.460 |
| N18:C14 | 1.366 |
| C23-C19 | 1.539 |

| angle | value (degrees) |
| --- | --- |
| C1-C2-C3 | 111.2 |
| C1-C2-C19 | 110.8 |
| C3-C2-C19 | 110.3 |
| C2-C3-C4 | 116.7 |
| C3-C4-C5 | 109.8 |
| C3-C4-C6 | 111.6 |
| C5-C4-C6 | 113.8 |
| C4-C6-C7 | 109.6 |
| C4-C6-C12 | 113.9 |
| C7-C6-C12 | 110.0 |
| C6-C7-O8 | 124.0 |
| C6-C7-C9 | 117.9 |
| O8-C7-C9 | 118.2 |
| C7-C9-N10 | 113.1 |

**CC(C)[C@@]12CC[C@@H](CO)[C@@H]1NCC[C@@H](C(F)(F)F)C2**

| bond | length (Å) |
| --- | --- |
| C1-C2 | 1.528 |
| C2-C3 | 1.528 |
| C2-C4 | 1.554 |
| C4-C5 | 1.550 |
| C5-C6 | 1.527 |
| C6-C7 | 1.523 |
| C7-C8 | 1.510 |
| C8-O9 | 1.426 |
| C7-C10 | 1.541 |
| C10-N11 | 1.462 |
| N11-C12 | 1.460 |
| C12-C13 | 1.518 |
| C13-C14 | 1.527 |
| C14-C15 | 1.511 |
| C15-F16 | 1.341 |
| C15-F17 | 1.343 |
| C15-F18 | 1.341 |
| C14-C19 | 1.534 |
| C10-C4 | 1.565 |
| C19-C4 | 1.532 |

| angle | value (degrees) |
| --- | --- |
| C1-C2-C3 | 108.5 |
| C1-C2-C4 | 113.5 |
| C3-C2-C4 | 114.0 |
| C2-C4-C5 | 109.6 |
| C2-C4-C10 | 109.1 |
| C2-C4-C19 | 109.3 |
| C5-C4-C10 | 103.8 |
| C5-C4-C19 | 110.6 |
| C10-C4-C19 | 114.2 |
| C4-C5-C6 | 106.1 |
| C5-C6-C7 | 103.1 |
| C6-C7-C8 | 112.6 |
| C6-C7-C10 | 101.8 |
| C8-C7-C10 | 114.0 |

**CC(C)[C@@]12CC[C@@H](CO)[C@@H]1NCC[C@H](C(F)(F)F)C2**

| bond | length (Å) |
| --- | --- |
| C1-C2 | 1.530 |
| C2-C3 | 1.529 |
| C2-C4 | 1.553 |
| C4-C5 | 1.551 |
| C5-C6 | 1.527 |
| C6-C7 | 1.521 |
| C7-C8 | 1.516 |
| C8-O9 | 1.414 |
| C7-C10 | 1.535 |
| C10-N11 | 1.458 |
| N11-C12 | 1.458 |
| C12-C13 | 1.522 |
| C13-C14 | 1.526 |
| C14-C15 | 1.513 |
| C15-F16 | 1.340 |
| C15-F17 | 1.341 |
| C15-F18 | 1.341 |
| C14-C19 | 1.535 |
| C10-C4 | 1.574 |
| C19-C4 | 1.538 |

| angle | value (degrees) |
| --- | --- |
| C1-C2-C3 | 107.9 |
| C1-C2-C4 | 113.7 |
| C3-C2-C4 | 113.3 |
| C2-C4-C5 | 111.3 |
| C2-C4-C10 | 110.3 |
| C2-C4-C19 | 111.1 |
| C5-C4-C10 | 103.7 |
| C5-C4-C19 | 107.8 |
| C10-C4-C19 | 112.4 |
| C4-C5-C6 | 106.6 |
| C5-C6-C7 | 102.9 |
| C6-C7-C8 | 115.0 |
| C6-C7-C10 | 104.4 |
| C8-C7-C10 | 112.7 |

**CC(C)[C@@]12CC[C@@H](CO)[C@H]1NCC[C@H](C(F)(F)F)C2**

| bond | length (Å) |
| --- | --- |
| C1-C2 | 1.530 |
| C2-C3 | 1.528 |
| C2-C4 | 1.552 |
| C4-C5 | 1.540 |
| C5-C6 | 1.532 |
| C6-C7 | 1.533 |
| C7-C8 | 1.520 |
| C8-O9 | 1.412 |
| C7-C10 | 1.559 |
| C10-N11 | 1.458 |
| N11-C12 | 1.476 |
| C12-C13 | 1.527 |
| C13-C14 | 1.537 |
| C14-C15 | 1.514 |
| C15-F16 | 1.340 |
| C15-F17 | 1.340 |
| C15-F18 | 1.341 |
| C14-C19 | 1.533 |
| C10-C4 | 1.564 |
| C19-C4 | 1.535 |

| angle | value (degrees) |
| --- | --- |
| C1-C2-C3 | 107.8 |
| C1-C2-C4 | 112.6 |
| C3-C2-C4 | 115.4 |
| C2-C4-C5 | 112.6 |
| C2-C4-C10 | 114.2 |
| C2-C4-C19 | 109.9 |
| C5-C4-C10 | 102.4 |
| C5-C4-C19 | 110.2 |
| C10-C4-C19 | 107.4 |
| C4-C5-C6 | 106.6 |
| C5-C6-C7 | 105.4 |
| C6-C7-C8 | 113.7 |
| C6-C7-C10 | 105.8 |
| C8-C7-C10 | 115.6 |